Computed geometry of NC[C@H]1CO[C@@H](CO)C1, C6H13NO2 (gas phase, Å, at the energy minimum)

22
C6H13NO2
N -1.46 -2.32 1.62
C -0.19 -1.86 1.07
C -0.44 -0.84 -0.03
C -1.19 0.39 0.45
O -0.79 1.47 -0.39
C 0.29 1.06 -1.23
C 1.28 2.21 -1.29
O 1.71 2.59 0.01
C 0.83 -0.22 -0.61
H -1.97 -2.84 0.92
H -1.31 -2.95 2.40
H 0.44 -2.67 0.68
H 0.37 -1.37 1.87
H -1.01 -1.32 -0.83
H -2.28 0.28 0.40
H -0.92 0.62 1.49
H -0.08 0.87 -2.24
H 0.81 3.06 -1.80
H 2.16 1.92 -1.85
H 0.90 2.74 0.51
H 1.53 0.03 0.19
H 1.33 -0.85 -1.33

Rotational constants (GHz): 3.773, 0.865, 0.827